Geometry (computed, isolated molecules, Å, at the energy minimum):

42
C12H24FN3OS
C 2.631 1.403 2.119
C 0.840 0.843 0.359
H -1.027 -2.544 -0.185
C 2.115 2.828 2.211
H -0.069 0.342 2.141
C -1.811 -2.214 -0.867
H -1.737 3.250 3.067
N -1.627 2.348 2.617
H 0.253 -1.378 -3.514
H -1.535 -2.980 -4.186
N 0.483 -0.304 -0.459
H -0.523 -4.663 -1.847
C -1.222 -1.316 -1.950
C -0.745 -3.287 -3.498
H -0.461 2.992 0.984
H 2.442 -0.424 1.027
C -0.648 -0.040 -1.343
H 2.972 0.961 0.076
H -2.554 -1.672 -0.282
C -1.306 -4.311 -2.523
H -2.038 -1.018 -2.616
C 0.705 2.910 2.792
H 0.673 2.365 3.740
H -0.376 0.652 -2.154
C -0.181 -2.064 -2.782
H 0.632 -2.390 -2.125
S -2.672 -3.652 -1.543
H 0.043 -3.757 -4.092
H -3.014 1.412 1.738
H 1.290 -0.582 -1.004
H -1.707 -5.177 -3.048
H 2.797 3.363 2.871
O -2.716 2.323 1.687
C -0.377 2.352 1.871
H 0.474 3.955 3.014
H 0.804 1.774 -0.227
F 4.027 1.435 2.189
H -1.412 0.451 -0.739
H 2.304 0.852 3.005
C 2.276 0.641 0.854
N -0.170 1.006 1.385
H 2.166 3.315 1.234
SMILES: ON[C@H]1CC[C@H](F)C[C@@H](NC[C@H]2CCCSC2)N1